## Heats of reaction, computed (gas phase, 298.15 K, ±3 kJ/mol)

reaction: heat of reaction (kJ/mol), Gibbs energy of reaction (kJ/mol), log10 K
- CCc1cc(C(=O)O)cc(F)n1 + CN ⇌ CCc1cc(C(=O)NC)cc(F)n1 + O: -27.8, -25.4, 4.5
- CCc1cc(C(=O)O)cc(F)n1 + O[N+](=O)[O-] ⇌ CCc1nc(F)cc(C(=O)O)c1[N+](=O)[O-] + O: -85.0, -77.7, 13.6